Bond dissociation enthalpies (computed, gas phase, 298.15 K, some bonds left out, from a machine-learned potential, ±0.6 kcal/mol)

Cc1ccc(-c2ccc(S(C)=O)[nH]2)cc1

| bond | radicals formed | bond dissociation enthalpy (kcal/mol) |
| --- | --- | --- |
| C-C | methyl radical, [CH3] + CS(=O)c1ccc(-c2cc[c]cc2)[nH]1 | 103.7 |
| C-C | Cc1cc[c]cc1 + CS(=O)c1cc[c][nH]1 | 127.0 |
| C-S | Cc1ccc(-c2cc[c][nH]2)cc1 + C[S]=O | 73.8 |
| C-S | Cc1ccc(-c2ccc([S]=O)[nH]2)cc1 + methyl radical, [CH3] | 49.1 |
| C-H | [CH2]c1ccc(-c2ccc(S(C)=O)[nH]2)cc1 + hydrogen atom, [H] | 88.2 |
| C-H | Cc1[c]cc(-c2ccc(S(C)=O)[nH]2)cc1 + hydrogen atom, [H] | 112.5 |
| C-H | Cc1c[c]c(-c2ccc(S(C)=O)[nH]2)cc1 + hydrogen atom, [H] | 112.7 |
| C-H | Cc1ccc(-c2[c]cc(S(C)=O)[nH]2)cc1 + hydrogen atom, [H] | 118.9 |
| C-H | Cc1ccc(-c2c[c]c(S(C)=O)[nH]2)cc1 + hydrogen atom, [H] | 119.8 |
| C-H | [CH2]S(=O)c1ccc(-c2ccc(C)cc2)[nH]1 + hydrogen atom, [H] | 102.7 |
| N-H | Cc1ccc(C2=CC=C(S(C)=O)[N]2)cc1 + hydrogen atom, [H] | 87.5 |

Cc1ccc(-c2ccc([N+](=O)[O-])cc2)[nH]1

| bond | radicals formed | bond dissociation enthalpy (kcal/mol) |
| --- | --- | --- |
| C-C | methyl radical, [CH3] + O=[N+]([O-])c1ccc(-c2cc[c][nH]2)cc1 | 111.8 |
| C-C | Cc1cc[c][nH]1 + O=[N+]([O-])c1cc[c]cc1 | 128.0 |
| C-H | [CH2]c1ccc(-c2ccc([N+](=O)[O-])cc2)[nH]1 + hydrogen atom, [H] | 85.6 |
| C-H | Cc1[c]cc(-c2ccc([N+](=O)[O-])cc2)[nH]1 + hydrogen atom, [H] | 119.7 |
| C-H | Cc1c[c]c(-c2ccc([N+](=O)[O-])cc2)[nH]1 + hydrogen atom, [H] | 119.0 |
| C-H | Cc1ccc(-c2[c]cc([N+](=O)[O-])cc2)[nH]1 + hydrogen atom, [H] | 112.0 |
| C-H | Cc1ccc(-c2c[c]c([N+](=O)[O-])cc2)[nH]1 + hydrogen atom, [H] | 115.4 |
| N-H | CC1=CC=C(c2ccc([N+](=O)[O-])cc2)[N]1 + hydrogen atom, [H] | 86.2 |
| C-N | Cc1ccc(-c2cc[c]cc2)[nH]1 + O=[N+][O-] | 74.9 |

Cc1ccc(-c2ccco2)[nH]1

| bond | radicals formed | bond dissociation enthalpy (kcal/mol) |
| --- | --- | --- |
| C-C | methyl radical, [CH3] + [c]1ccc(-c2ccco2)[nH]1 | 111.5 |
| C-C | Cc1cc[c][nH]1 + [c]1ccco1 | 135.8 |
| C-H | [CH2]c1ccc(-c2ccco2)[nH]1 + hydrogen atom, [H] | 85.3 |
| C-H | Cc1[c]cc(-c2ccco2)[nH]1 + hydrogen atom, [H] | 119.5 |
| C-H | Cc1c[c]c(-c2ccco2)[nH]1 + hydrogen atom, [H] | 119.5 |
| C-H | Cc1ccc(-c2[c]cco2)[nH]1 + hydrogen atom, [H] | 120.3 |
| C-H | Cc1ccc(-c2c[c]co2)[nH]1 + hydrogen atom, [H] | 119.8 |
| C-H | Cc1ccc(-c2cc[c]o2)[nH]1 + hydrogen atom, [H] | 120.2 |

Cc1ccc(Br)[nH]1

| bond | radicals formed | bond dissociation enthalpy (kcal/mol) |
| --- | --- | --- |
| C-C | methyl radical, [CH3] + Brc1cc[c][nH]1 | 111.5 |
| C-Br | Cc1cc[c][nH]1 + bromine atom, [Br] | 87.1 |
| C-H | [CH2]c1ccc(Br)[nH]1 + hydrogen atom, [H] | 87.0 |
| C-H | Cc1[c]cc(Br)[nH]1 + hydrogen atom, [H] | 119.3 |
| C-H | Cc1c[c]c(Br)[nH]1 + hydrogen atom, [H] | 120.5 |